Electron affinities of radicals (calculated, isolated molecules, 298.15 K, from a machine-learned potential, ±0.02 eV)

radical	anion	electron affinity (eV)
[CH2]C(=O)c1ccc(C=O)nc1	[CH2-]C(=O)c1ccc(C=O)nc1	2.622